**Bonds broken and formed (computed, gas phase, 298.15 K, bond dissociation enthalpies in kcal/mol, ±0.5 kcal/mol)**

FC(F)(F)n1nnnc1Cl + hydrogen ([H][H]) → hydrogen chloride (Cl) + FC(F)(F)n1cnnn1; broken Cl-C in FC(F)(F)n1nnnc1Cl 98.9, H-H in hydrogen ([H][H]) 104.1; formed Cl-H in hydrogen chloride (Cl) 103.0, C-H in FC(F)(F)n1cnnn1 122.2; ΔH 203.0 - 225.2 = -22.2 kcal/mol